# Calculated acidities of NC(=O)C[SiH3] (gas phase, 298.15 K, ±0.4 kcal/mol)

| ion formed | atom | deprotonation enthalpy (kcal/mol) |
| --- | --- | --- |
| NC(=O)[CH-][SiH3] | C | 359.5 |